Computed positions (Å), relaxed molecules. Atoms in the order of the SMILES, hydrogens last

## C=CCC(=O)[C@@H](O)F

atom x y z
C1 -0.31 2.36 0.01
C2 0.51 1.43 0.51
C3 0.03 0.15 1.14
C4 0.44 -1.00 0.27
O5 1.41 -1.70 0.48
C6 -0.43 -1.32 -0.95
O7 0.15 -2.25 -1.74
F8 -1.63 -1.78 -0.41
H9 0.09 3.26 -0.44
H10 -1.38 2.25 0.05
H11 1.58 1.57 0.46
H12 -1.06 0.16 1.23
H13 0.48 0.01 2.12
H14 -0.68 -0.44 -1.54
H15 0.80 -2.71 -1.20

Bonds of each atom but hydrogen, with their lengths:
C1: C2 1.34, H9 1.08, H10 1.08
C2: C1 1.34, C3 1.51, H11 1.08
C3: C2 1.51, C4 1.50, H12 1.09, H13 1.09
C4: C3 1.50, O5 1.21, C6 1.53
O5: C4 1.21
C6: C4 1.53, O7 1.35, F8 1.39, H14 1.09
O7: C6 1.35, H15 0.96
F8: C6 1.39

## CC(=O)C[C@@H](O)CCF

atom x y z
C1 1.07 2.80 0.79
C2 0.58 1.81 -0.23
O3 0.64 2.04 -1.42
C4 0.03 0.51 0.31
C5 -0.61 -0.35 -0.77
O6 0.35 -0.72 -1.75
C7 -1.22 -1.64 -0.25
C8 -0.24 -2.60 0.37
F9 0.18 -2.15 1.62
H10 1.82 2.34 1.43
H11 1.49 3.67 0.29
H12 0.25 3.11 1.43
H13 -0.69 0.73 1.10
H14 0.85 -0.03 0.79
H15 -1.40 0.23 -1.24
H16 0.65 0.10 -2.14
H17 -1.69 -2.14 -1.09
H18 -2.01 -1.41 0.48
H19 0.65 -2.71 -0.25
H20 -0.70 -3.58 0.52

Bonds of each atom but hydrogen, with their lengths:
C1: C2 1.50, H10 1.09, H11 1.09, H12 1.09
C2: C1 1.50, O3 1.21, C4 1.51
O3: C2 1.21
C4: C2 1.51, C5 1.52, H13 1.09, H14 1.09
C5: C4 1.52, O6 1.42, C7 1.52, H15 1.09
O6: C5 1.42, H16 0.96
C7: C5 1.52, C8 1.51, H17 1.08, H18 1.10
C8: C7 1.51, F9 1.39, H19 1.09, H20 1.09
F9: C8 1.39